Computed conformers of C#C[C@@H]1C[C@@]2(Cl)CCCC[C@@H]12 (gas phase, atoms numbered as in the SMILES, hydrogens last, ±0.004 eV)

| conformer | shape | relative energy (eV) |
| --- | --- | --- |
| 1 | differs in other angles | 0.000 |
| 2 | differs in other angles | 0.112 |
| 3 | differs in other angles | 0.156 |
| 4 | differs in other angles | 0.237 |